**Calculated geometry (isolated molecules, Å, at the energy minimum)**

27
C5H11BN6O4
N 0.2573 0.2443 -0.8837
N -0.7603 1.7808 -3.7613
C 0.9619 1.5112 -0.7127
C -0.5264 0.6927 -3.0971
H 0.3703 2.2420 -0.1497
N -0.1636 1.5595 -4.9853
O 0.1602 -0.1997 -3.7900
N 0.3727 0.4356 -5.0474
O -0.9721 -1.7398 4.8838
C -0.0443 -0.3498 0.4128
H -0.8609 -2.1117 5.7593
C -0.9473 0.3885 -1.6829
H -0.7647 -1.1601 0.2814
B 0.1765 -1.8096 4.1662
C 1.1995 -0.9264 1.0121
O 0.0869 -1.2953 2.8782
N -1.8988 1.3504 -1.1627
N 1.3084 -1.3990 2.1901
H -2.8406 1.1077 -1.4346
H -0.5035 0.3603 1.1081
H 2.0975 -0.9918 0.4104
O 1.3158 -2.3415 4.6717
H 2.0117 -2.3017 4.0076
H -1.7163 2.2780 -1.5231
H 1.2205 1.9331 -1.6826
H 1.8877 1.3326 -0.1695
H -1.4281 -0.5903 -1.6990
SMILES: CN(C/C=N\OB(O)O)[C@@H](N)c1nnno1

31
C9H11N7O4
H 2.1200 -1.2432 0.5940
O -1.2449 2.5809 2.4172
C 2.5040 -1.8739 -1.9308
C 1.1853 -2.4800 -1.6381
O -2.5869 -1.5028 0.4653
N -1.2322 4.3729 3.7613
C -0.8894 3.8700 2.6510
C -0.6581 0.3923 -0.3816
N -1.1224 -3.7987 -1.6659
H 2.1199 0.2894 -0.3092
H 1.3626 0.1872 1.2871
H -1.5256 0.0614 -0.9429
N 1.0863 -3.6876 -2.1923
H 3.3865 -2.4790 -1.7773
N -0.7566 2.1840 1.1602
H -0.3404 4.3770 1.8680
C -2.3729 -2.3635 -0.3557
H -0.1464 1.1636 -0.9625
N -0.0596 -4.3484 -2.2010
N 0.2551 -0.7305 -0.1950
O -0.7823 5.7070 3.8167
N 2.7174 -0.7482 -2.4946
H -1.6591 0.3821 1.6271
C 0.1207 -1.8715 -0.9349
H 1.8374 0.7137 -3.2260
C 1.5440 -0.3521 0.3593
C -1.0710 -2.6188 -1.0345
H -1.0979 5.9866 4.6777
O 1.5302 -0.0438 -2.7218
H -3.1323 -3.1044 -0.6439
C -1.0914 0.9784 0.9231
SMILES: CN(C/C=N/O/C=N/O)c1c(C=O)nnnc1/C=N\O

31
C9H11N7O4
C 3.4733 -0.5808 1.7199
C -0.1461 2.8874 0.5391
H 1.4932 -1.6266 -1.1183
O -4.9033 -2.2085 -1.1538
O -1.4884 1.1250 0.5796
N -1.0032 -1.8352 -1.3153
C 2.4603 0.5028 1.8791
O 3.6791 -1.2104 0.7089
N -4.2486 -2.5421 -2.3498
N 2.7023 1.1845 3.0039
H -2.3544 -2.6052 -3.0816
H 4.0842 -0.7021 2.6262
O -2.3949 -1.9727 -1.0991
C 1.0264 -1.1996 -0.2325
C -0.4431 -1.4922 -0.2261
H -0.2451 0.9924 -1.5600
N -1.3086 2.4635 0.2258
N 1.2364 0.2423 -0.2208
H -5.8203 -2.3773 -1.3789
C 0.8355 0.9292 -1.4366
N 1.2459 2.8192 2.3889
H 1.2512 0.3746 -2.2767
C 0.9114 2.1574 1.2810
H -1.0180 -1.3550 0.6834
N 2.1030 2.3222 3.2646
C -2.9934 -2.3924 -2.2399
H 1.2591 1.9297 -1.4456
C 1.5007 0.9199 0.9314
H 0.0207 3.9367 0.3375
H 1.4866 -1.6479 0.6386
H -2.4021 0.9610 0.3271
SMILES: CN(C/C=N/O/C=N\O)c1c(C=O)nnnc1/C=N\O

40
C11H18N5O4PS
H 2.3932 2.3358 -0.1923
C 1.7990 0.3300 0.1647
S -2.2570 -1.8059 1.5594
C 0.6323 -3.1042 -2.9295
H -0.6371 -1.8004 -0.1541
N -0.1792 3.4627 -0.2822
H -4.5308 2.5527 1.4265
C -2.4180 -0.0359 1.3518
H 0.8228 4.6453 -1.2860
H 1.5429 -0.4625 0.8632
H -4.5490 0.0204 1.6461
H 0.6473 0.7085 2.7901
H 3.2622 -2.3145 -4.2682
H -0.4332 -3.0243 -2.7215
H 1.1117 -3.7101 -2.1603
H -2.3021 -2.0955 -0.7681
N 1.7533 0.1331 -1.0923
P 1.3808 -1.4426 -3.0338
O 1.3578 -1.1976 -1.3700
C -3.6234 1.9702 1.3357
N 1.0418 2.2992 1.4075
C -3.6481 0.5839 1.4615
C -1.3833 1.9378 0.9951
H 0.7514 -3.5946 -3.8961
O -1.2825 -2.0306 2.5832
C -1.5809 -2.3129 0.0156
C 2.1436 1.7041 0.6544
H 3.7655 -1.0710 -3.1216
O 1.0468 4.0711 -0.5501
N -1.2842 0.6112 1.1215
H 3.0027 1.6597 1.3250
H 1.7913 1.9680 3.3088
H 0.0675 2.3149 3.2523
O -3.5861 -2.3262 1.6882
C 0.8726 1.7773 2.7558
N -2.5040 2.6556 1.1098
C 3.1259 -1.9425 -3.2517
H -1.4262 -3.3867 0.1055
C -0.1008 2.6321 0.6948
H 3.4133 -2.7154 -2.5387
SMILES: CN(C/C=N/OP(C)C)/C(=N\O)c1nccc(S(C)(=O)=O)n1

39
C15H16F3N3O2
H -0.2799 -1.2558 -0.7140
F 5.2498 -0.4643 1.5971
C 1.8116 2.0207 2.2484
C -2.1629 0.8130 1.1286
C 4.0410 -0.9772 1.8591
H -0.3470 1.7867 -0.8785
C 2.9569 0.0357 1.6245
H -2.6227 -1.0846 -1.5142
O -3.0542 1.4310 3.2744
C -1.3896 0.3257 -4.1487
F 3.8946 -2.0589 1.0922
H 2.2133 -0.8687 -0.1760
H -1.8756 1.2538 -4.3812
H 0.4386 -2.0112 -5.2008
N -0.5208 -1.5655 -3.3551
C 2.8074 1.0958 2.5127
H 1.6609 2.8642 2.9091
H -2.9707 -1.7227 0.6092
F 4.0587 -1.3854 3.1324
H -1.7241 1.7212 0.7098
C -2.1305 1.0044 2.6277
H 3.4418 1.1962 3.3807
N -1.3523 -0.3290 0.7610
N 0.9859 1.9454 1.1978
H -1.1671 0.7345 3.0967
C -1.3180 -0.4589 -3.0516
H -2.1919 -1.5963 2.1885
C -2.0061 -1.5757 1.1144
C -0.8276 -0.3170 -0.5994
O -0.6593 -0.2586 -5.1488
C -1.9050 -0.2824 -1.6963
C 0.1709 0.8315 -0.7893
C -0.1771 -1.3822 -4.5836
H 0.7063 0.6638 -1.7250
H -1.3535 -2.4114 0.8678
C 1.1367 0.9228 0.3536
C 2.1211 -0.0543 0.5283
H -3.2098 0.7509 0.8042
H -2.4497 0.6629 -1.6558
SMILES: CN(CC=O)[C@@H](Cc1cocn1)Cc1cc(C(F)(F)F)ccn1

35
C9H16BFN4O4
C -1.6678 -1.4958 1.1198
B -0.9642 -1.0858 -1.4998
O -0.1947 -2.1113 -1.9466
C -0.3745 -0.0120 -0.4483
C -0.3716 -0.6835 0.9834
H -0.6784 -2.6819 -2.5497
H 2.6197 1.5865 -0.4787
H 0.7330 1.8144 -2.4347
O -2.2472 -0.9720 -1.9304
H -1.1037 1.7853 0.2731
H 0.7044 -2.2003 2.0651
H 1.0905 2.3210 -0.0101
H -1.6676 -2.3377 0.4268
H 1.8031 1.0169 0.9642
H 0.4348 0.1267 -2.8807
N -1.3509 1.0975 -0.4283
H -2.4056 1.2215 2.3666
H 3.0304 -0.2070 -2.3242
H -2.6654 -0.2183 -1.4977
F -1.7646 -2.0238 2.3953
C 1.6422 1.3710 -0.0474
C -0.3792 0.3117 2.1175
H -2.5492 -0.8793 0.9471
N 0.7118 0.5361 2.9376
C -1.3751 1.0751 2.6337
H -1.3337 1.5822 -1.3190
C 0.8067 -1.6465 1.1339
C 2.4623 0.6204 -2.7839
O -0.9236 1.7433 3.6935
O 2.9321 1.3144 -3.6495
N 0.9825 0.3618 -0.8671
N 0.4378 1.3547 3.8463
H 1.7553 -1.1210 1.1505
C 1.0520 0.7779 -2.2562
H 0.8181 -2.3422 0.2982
SMILES: CN(CC=O)[C@@](N)(B(O)O)[C@](C)(CF)c1conn1